Conformers of O=C(O)CC/N=C\O (calculated, gas phase, atoms numbered as in the SMILES, hydrogens last, ±0.004 eV)

conformer	shape	ΔE (eV)
1	O1-C2-O3-H9 0°; O1-C2-C4-C5 9°; C2-C4-C5-N6 81°; C4-C5-N6-C7 -103°; N6-C7-O8-H15 25°; hydrogen bond O8-H···O1 1.85 Å	0.000
2	O1-C2-O3-H9 0°; O1-C2-C4-C5 -144°; C2-C4-C5-N6 69°; C4-C5-N6-C7 -106°; N6-C7-O8-H15 17°	0.154
3	O1-C2-O3-H9 0°; O1-C2-C4-C5 0°; C2-C4-C5-N6 179°; C4-C5-N6-C7 179°; N6-C7-O8-H15 0°	0.155
4	O1-C2-O3-H9 176°; O1-C2-C4-C5 -136°; C2-C4-C5-N6 -62°; C4-C5-N6-C7 -159°; N6-C7-O8-H15 179°; hydrogen bond O3-H···N6 1.82 Å	0.164
5	O1-C2-O3-H9 176°; O1-C2-C4-C5 -134°; C2-C4-C5-N6 -62°; C4-C5-N6-C7 -167°; N6-C7-O8-H15 -1°; hydrogen bond O3-H···N6 1.83 Å	0.168